Acidities of O=C(CCO)C1CO1 (calculated, isolated molecules, 298.15 K, ±1.9 kJ/mol):

ion formed	atom	deprotonation enthalpy (kJ/mol)
O=C([CH-]CO)C1CO1	C	1477
O=C(CC[O-])C1CO1	O	1520
O=C(CCO)[C-]1CO1	C	1538